Weakest bonds, computed (gas phase, 298.15 K, from a machine-learned potential, ±2 kJ/mol)

molecule: weakest bond | bond dissociation enthalpy (kJ/mol)
NCC1CCCC(O[N+](=O)[O-])C1: N-O | 179